Geometry and vibrations of CC(=O)NC[C@@H]1NC[C@H](CF)[C@@H]1Br, C8H14BrFN2O, computed (isolated molecules, Å, at the energy minimum)

27
CC(=O)NC[C@@H]1NC[C@H](CF)[C@@H]1Br C8H14BrFN2O
C 3.2971 -2.2965 0.8082
O 1.2160 -2.3228 1.9895
H 3.6734 -1.9871 -0.1645
C 1.7984 -2.1776 0.9283
H 3.7569 -1.6937 1.5862
H -2.9453 1.5867 -0.8434
N -2.1774 -0.1837 0.0221
H -0.6468 -1.9187 -1.2713
H 0.9730 0.9693 -0.0662
Br -0.0019 0.6804 -2.3220
N 1.1319 -1.9195 -0.2281
H -0.7488 -2.5247 0.3898
H -2.4005 -0.5246 -0.9050
H -1.6644 3.9500 -0.2127
H -1.1111 3.1308 -1.6931
H 3.5750 -3.3338 0.9820
C -0.9992 1.9345 0.0969
H -2.9839 1.5618 0.9175
F 0.3243 3.8137 -0.4636
C -0.0600 0.8258 -0.3621
H -0.5427 -0.3469 1.3168
C -0.9352 3.2522 -0.6253
C -0.3055 -1.7634 -0.2486
C -2.3959 1.2756 0.0468
H -0.7298 2.1200 1.1407
H 1.6512 -1.7110 -1.0611
C -0.7485 -0.3970 0.2421

Vibrational wavenumbers, cm⁻¹: 26, 37, 45, 52, 64, 92, 128, 152, 172, 226, 256, 299, 330, 389, 431, 442, 480, 521, 571, 631, 664, 683, 730, 822, 849, 877, 901, 946, 1002, 1004, 1028, 1049, 1059, 1064, 1109, 1127, 1136, 1170, 1195, 1219, 1240, 1248, 1270, 1286, 1307, 1314, 1322, 1361, 1373, 1398, 1407, 1416, 1436, 1476, 1480, 1487, 1495, 1515, 1521, 1554, 1746, 3023, 3038, 3047, 3059, 3060, 3072, 3094, 3119, 3130, 3142, 3154, 3154, 3513, 3656
Zero-point energy: 591.5 kJ/mol
Entropy at 298.15 K (vibrations below 60 cm^-1 counted as 60): 513.9 J/(mol K)
Rotational constants (GHz): 0.826, 0.359, 0.339